Computed positions (Å) and forces (meV/Å, ±9), a distorted molecule. Atoms in the order of the SMILES, hydrogens last

# C=C(C)C/N=C(\C[C@H]1CO1)OC

Energy above the relaxed shape: 3392 meV

C1: at (-1.871, -1.590, -1.620); force (-2210, -2656, 5442)
C2: at (-1.897, -1.159, -0.368); force (-344, -652, 1309)
C3: at (-2.384, -2.049, 0.779); force (912, 4451, 1550)
C4: at (-1.455, 0.230, -0.002); force (1489, 3, -2371)
N5: at (-0.549, 0.210, 1.131); force (3469, 435, -976)
C6: at (0.739, 0.245, 0.814); force (-4450, -1131, -2707)
C7: at (1.475, 0.187, -0.558); force (-793, 2053, 718)
C8: at (1.772, 1.656, -0.953); force (-5482, -5485, -7669)
C9: at (1.782, 1.880, -2.517); force (1890, 6863, 7451)
O10: at (0.595, 2.244, -1.628); force (2847, 171, -262)
O11: at (1.652, 0.202, 1.673); force (4705, 313, 3802)
C12: at (1.342, 0.307, 3.060); force (-2453, -2800, 164)
H13: at (-2.116, -2.560, -1.854); force (-702, -1968, -653)
H14: at (-1.442, -1.025, -2.227); force (3262, 4615, -5761)
H15: at (-3.176, -1.488, 1.352); force (535, -456, -570)
H16: at (-2.806, -2.890, 0.409); force (-858, -2887, -807)
H17: at (-1.573, -2.132, 1.537); force (-476, -554, -694)
H18: at (-1.072, 0.814, -0.977); force (-749, -1212, 2220)
H19: at (-2.295, 0.717, 0.365); force (-1739, 1233, 366)
H20: at (2.456, -0.289, -0.396); force (-782, -323, -271)
H21: at (0.800, -0.199, -1.330); force (650, -340, 210)
H22: at (2.399, 2.154, -0.435); force (3705, 3999, 3687)
H23: at (2.493, 2.783, -2.798); force (-1957, -1812, 292)
H24: at (1.579, 1.220, -3.179); force (-1204, -4523, -4013)
H25: at (2.134, 0.245, 3.826); force (226, 243, -1347)
H26: at (0.703, 1.139, 3.139); force (-486, 1303, 617)
H27: at (0.627, -0.576, 3.223); force (995, 1116, 271)

Bond to hydrogen, length, relaxed length, force on H away from its neighbour:
C1–H13 1.027 1.083 2174
C1–H14 0.934 1.082 8037
C3–H15 1.127 1.091 -893
C3–H16 1.011 1.088 3055
C3–H17 1.113 1.089 -778
C4–H18 1.199 1.091 -2634
C4–H19 1.038 1.091 2115
C7–H20 1.102 1.090 -596
C7–H21 1.096 1.088 -429
C8–H22 0.954 1.085 6527
C9–H23 1.183 1.082 -2628
C9–H24 0.957 1.084 6153
C12–H25 1.104 1.085 -786
C12–H26 1.052 1.088 1372
C12–H27 1.148 1.087 -1440